## Calculated geometry (gas phase, Å, at the energy minimum)

17
C6H9ClO
H 1.344 -1.199 0.506
C 0.428 0.644 -1.121
C -0.151 1.593 1.172
H -0.575 2.586 1.284
C -0.654 -0.386 -1.289
C -0.421 -1.681 -0.554
H -0.754 -0.616 -2.352
Cl 1.065 1.485 2.543
H 0.654 -2.892 0.785
O -1.169 0.692 1.362
H -0.814 -0.201 1.262
H 1.473 2.159 -0.148
H -1.161 -2.452 -0.738
C 0.637 1.474 -0.095
H -1.618 0.015 -0.974
C 0.578 -1.934 0.293
H 1.139 0.712 -1.935
SMILES: C=CC/C=C\[C@@H](O)Cl